# Bond strengths, calculated (isolated molecules, 298.15 K, ±0.02 eV)

## C#CCC1C=COC1

bond	radicals formed	bond dissociation enthalpy (eV)
C-C	C#C[CH2] + [CH]1C=COC1	2.677
C-H	C#CC[C]1C=COC1 + hydrogen atom ([H])	3.607
C-H	C#C[CH]C1C=COC1 + hydrogen atom ([H])	3.897
C-H	C#CCC1[CH]OC=C1 + hydrogen atom ([H])	4.097
C-H	C#CCC1C=[C]OC1 + hydrogen atom ([H])	5.029
C-H	C#CCC1[C]=COC1 + hydrogen atom ([H])	5.144
C-C	[C]#C + [CH2]C1C=COC1	5.463
C-H	[C]#CCC1C=COC1 + hydrogen atom ([H])	5.777

## C1=CC(C2CO2)CO1

bond	radicals formed	bond dissociation enthalpy (eV)
C-C	[CH]1C=COC1 + [CH]1CO1	3.421
C-H	C1=C[C](C2CO2)CO1 + hydrogen atom ([H])	3.507
C-H	[CH]1OC=CC1C1CO1 + hydrogen atom ([H])	4.093
C-H	C1=CC([C]2CO2)CO1 + hydrogen atom ([H])	4.456
C-H	[CH]1OC1C1C=COC1 + hydrogen atom ([H])	4.496
C-H	[C]1=CC(C2CO2)CO1 + hydrogen atom ([H])	5.037
C-H	[C]1=COCC1C1CO1 + hydrogen atom ([H])	5.153

## C1=COCC1

bond	radicals formed	bond dissociation enthalpy (eV)
C-H	[CH]1C=COC1 + hydrogen atom ([H])	3.569
C-H	[CH]1CC=CO1 + hydrogen atom ([H])	4.053
C-H	[C]1=CCCO1 + hydrogen atom ([H])	5.038
C-H	[C]1=COCC1 + hydrogen atom ([H])	5.137

## C=CC1C=COC1

bond	radicals formed	bond dissociation enthalpy (eV)
C-H	C=C[C]1C=COC1 + hydrogen atom ([H])	3.112
C-C	vinyl radical ([CH]=C) + [CH]1C=COC1	3.591
C-H	C=CC1[CH]OC=C1 + hydrogen atom ([H])	4.074
C-H	C=[C]C1C=COC1 + hydrogen atom ([H])	4.696
C-H	[CH]=CC1C=COC1 + hydrogen atom ([H])	4.822
C-H	C=CC1C=[C]OC1 + hydrogen atom ([H])	5.030
C-H	C=CC1[C]=COC1 + hydrogen atom ([H])	5.150